Electron affinities of radicals, calculated (isolated molecules, 298.15 K, ±0.5 kcal/mol):

radical: anion, electron affinity (kcal/mol)
CS[C](O)C(C)=O: CS[C-](O)C(C)=O, 37.4
CS(=O)CC(=O)[C](O)S: CS(=O)CC(=O)[C-](O)S, 45.9
CS(=O)(=O)CC(=O)[CH]O: CS(=O)(=O)CC(=O)[CH-]O, 50.3
[CH2]C(=O)C(O)SC: [CH2-]C(=O)C(O)SC, 57.1
N#C[C](O)C(=O)CCF: N#C[C-](O)C(=O)CCF, 60.0
[CH2]S(=O)CC(=O)C(O)S: [CH2-]S(=O)CC(=O)C(O)S, 62.0
[CH2]S(=O)(=O)CC(=O)CO: [CH2-]S(=O)(=O)CC(=O)CO, 65.6
CS(=O)(=O)CC(=O)C[O]: CS(=O)(=O)CC(=O)C[O-], 69.8
CS(=O)CC(=O)C(O)[S]: CS(=O)CC(=O)C(O)[S-], 72.0
N#CC(O)C(=O)[CH]CF: N#CC(O)C(=O)[CH-]CF, 74.0
CS(=O)[CH]C(=O)C(O)S: CS(=O)[CH-]C(=O)C(O)S, 74.6
N#CC([O])C(=O)CCF: N#CC([O-])C(=O)CCF, 81.3
CS(=O)(=O)[CH]C(=O)CO: CS(=O)(=O)[CH-]C(=O)CO, 81.8